Calculated electron affinities of radicals (gas phase, 298.15 K, from a machine-learned potential, ±2 kJ/mol):

| radical | anion | electron affinity (kJ/mol) |
| --- | --- | --- |
| [NH]CN1CC(CO)CC1=O | [NH-]CN1CC(CO)CC1=O | 144 |
| C=C(C)[CH]C(=O)N(C)C | C=C(C)[CH-]C(=O)N(C)C | 152 |
| COC(=O)CC(=O)C(C)(OC(=O)Nc1[nH]nnc1[NH])c1ncsn1 | COC(=O)CC(=O)C(C)(OC(=O)Nc1[nH]nnc1[NH-])c1ncsn1 | 165 |
| CC(C)C1[CH]C(=O)N(F)CC1 | CC(C)C1[CH-]C(=O)N(F)CC1 | 187 |
| NCN1CC(CO)[CH]C1=O | NCN1CC(CO)[CH-]C1=O | 197 |
| [NH]c1ccc(CC(=O)N=Cc2ccccc2)cc1 | [NH-]c1ccc(CC(=O)N=Cc2ccccc2)cc1 | 200 |
| Nc1ccc([CH]C(=O)N=Cc2ccccc2)cc1 | Nc1ccc([CH-]C(=O)N=Cc2ccccc2)cc1 | 205 |
| [CH2]C(=O)OCNC(=O)OCC(C)(C)C | [CH2-]C(=O)OCNC(=O)OCC(C)(C)C | 211 |
| CS(=O)(=O)[CH]NC(=O)c1cccc(Br)c1 | CS(=O)(=O)[CH-]NC(=O)c1cccc(Br)c1 | 215 |
| [S]c1cscc1Cc1ccccc1 | [S-]c1cscc1Cc1ccccc1 | 234 |
| CC(=O)[CH]NS(=O)(=O)CC(C)=O | CC(=O)[CH-]NS(=O)(=O)CC(C)=O | 235 |
| NCN1CC(C[O])CC1=O | NCN1CC(C[O-])CC1=O | 235 |
| O=C([CH]OC(F)(F)F)ON=CS | O=C([CH-]OC(F)(F)F)ON=CS | 239 |
| [CH2]S(=O)(=O)CNC(=O)c1cccc(Br)c1 | [CH2-]S(=O)(=O)CNC(=O)c1cccc(Br)c1 | 260 |
| [CH2]C(=O)CNS(=O)(=O)CC(C)=O | [CH2-]C(=O)CNS(=O)(=O)CC(C)=O | 271 |
| [CH2]C(=O)CS(=O)(=O)NCC(C)=O | [CH2-]C(=O)CS(=O)(=O)NCC(C)=O | 271 |
| COC(=O)CC(=O)C(C)(OC(=O)NC1=C(N)N=N[N]1)c1ncsn1 | COC(=O)CC(=O)C(C)(OC(=O)Nc1[n-]nnc1N)c1ncsn1 | 278 |
| COC(=O)CC(=O)C(C)(OC(=O)[N]c1[nH]nnc1N)c1ncsn1 | COC(=O)CC(=O)C(C)(OC(=O)[N-]c1[nH]nnc1N)c1ncsn1 | 288 |
| CC(=O)OC[N]C(=O)OCC(C)(C)C | CC(=O)OC[N-]C(=O)OCC(C)(C)C | 303 |
| CC(=O)[CH]S(=O)(=O)NCC(C)=O | CC(=O)[CH-]S(=O)(=O)NCC(C)=O | 312 |
| COC(=O)[CH]C(=O)C(C)(OC(=O)Nc1[nH]nnc1N)c1ncsn1 | COC(=O)[CH-]C(=O)C(C)(OC(=O)Nc1[nH]nnc1N)c1ncsn1 | 342 |
| O=C(COC(F)(F)F)ON=C[S] | O=C(COC(F)(F)F)ON=C[S-] | 345 |
| CC(=O)C[N]S(=O)(=O)CC(C)=O | CC(=O)C[N-]S(=O)(=O)CC(C)=O | 364 |
| CS(=O)(=O)C[N]C(=O)c1cccc(Br)c1 | CS(=O)(=O)C[N-]C(=O)c1cccc(Br)c1 | 379 |